Conformers (computed, isolated molecules, atoms numbered as in the SMILES, hydrogens last, ±0.4 kJ/mol)

**CO/C=N\C[SiH3]**

conformer: shape, relative energy (kJ/mol)
- 1: C1-O2-C3-N4 -179°; C3-N4-C5-Si6 92°, 0.0
- 2: C1-O2-C3-N4 177°; C3-N4-C5-Si6 95°, 0.1
- 3: C1-O2-C3-N4 -180°; C3-N4-C5-Si6 -180°, 8.9
- 4: C1-O2-C3-N4 -1°; C3-N4-C5-Si6 97°, 24.7

**CO[C@@](O)(CC(C)=O)c1ccc(C)cc1**

- 1: C1-O2-C3-O4 56°; O2-C3-O4-H19 76°; O2-C3-C5-C6 -58°; C3-C5-C6-C7 122°; O2-C3-C9-C10 -42°; hydrogen bond O4-H···O8 1.91 Å, 0.0
- 2: C1-O2-C3-O4 57°; O2-C3-O4-H19 138°; O2-C3-C5-C6 -178°; C3-C5-C6-C7 -115°; O2-C3-C9-C10 141°; hydrogen bond O4-H···O8 1.94 Å, 9.9
- 3: C1-O2-C3-O4 -57°; O2-C3-O4-H19 149°; O2-C3-C5-C6 177°; C3-C5-C6-C7 -115°; O2-C3-C9-C10 139°; hydrogen bond O4-H···O8 1.94 Å, 16.8
- 4: C1-O2-C3-O4 -64°; O2-C3-O4-H19 -61°; O2-C3-C5-C6 60°; C3-C5-C6-C7 100°; O2-C3-C9-C10 159°, 17.7
- 5: C1-O2-C3-O4 64°; O2-C3-O4-H19 55°; O2-C3-C5-C6 169°; C3-C5-C6-C7 58°; O2-C3-C9-C10 123°, 21.7

**N#C[C@@H](F)CCc1ccccc1**

- 1: C2-C3-C5-C6 60°; C3-C5-C6-C7 57°; C5-C6-C7-C8 72°, 0.0
- 2: C2-C3-C5-C6 179°; C3-C5-C6-C7 -61°; C5-C6-C7-C8 104°, 0.4
- 3: C2-C3-C5-C6 -60°; C3-C5-C6-C7 -180°; C5-C6-C7-C8 86°, 3.4
- 4: C2-C3-C5-C6 178°; C3-C5-C6-C7 -180°; C5-C6-C7-C8 91°, 4.8
- 5: C2-C3-C5-C6 -48°; C3-C5-C6-C7 -64°; C5-C6-C7-C8 106°, 9.4

**CC(=O)CNS(=O)(=O)CN**

- 1: C1-C2-C4-N5 -179°; C2-C4-N5-S6 97°; C4-N5-S6-O7 175°; N5-S6-C9-N10 -63°; S6-C9-N10-H19 69°; hydrogen bond N10-H···O3 2.24 Å, 0.0
- 2: C1-C2-C4-N5 177°; C2-C4-N5-S6 140°; C4-N5-S6-O7 -10°; N5-S6-C9-N10 -179°; S6-C9-N10-H19 58°; hydrogen bond N5-H···O3 2.12 Å, 6.4
- 3: C1-C2-C4-N5 178°; C2-C4-N5-S6 -136°; C4-N5-S6-O7 10°; N5-S6-C9-N10 179°; S6-C9-N10-H19 60°, 6.5
- 4: C1-C2-C4-N5 178°; C2-C4-N5-S6 105°; C4-N5-S6-O7 156°; N5-S6-C9-N10 66°; S6-C9-N10-H19 -71°; hydrogen bond N10-H···O3 2.22 Å, 7.7
- 5: C1-C2-C4-N5 179°; C2-C4-N5-S6 -96°; C4-N5-S6-O7 -44°; N5-S6-C9-N10 179°; S6-C9-N10-H19 59°, 7.8

**CC(=O)Nc1c(O)ccc(OC(=O)c2n[nH]c(Br)n2)c1C(C)=O**

- 1: C1-C2-N4-C5 -174°; C2-N4-C5-C6 -43°; C5-C6-O7-H28 37°; C9-C10-O11-C12 62°; C10-O11-C12-O13 -1°; hydrogen bond N4-H···O23 1.85 Å; hydrogen bond O7-H···O3 1.63 Å, 0.0
- 2: C1-C2-N4-C5 -173°; C2-N4-C5-C6 -43°; C5-C6-O7-H28 37°; C9-C10-O11-C12 64°; C10-O11-C12-O13 0°; hydrogen bond N4-H···O23 1.85 Å; hydrogen bond O7-H···O3 1.64 Å, 0.8
- 3: C1-C2-N4-C5 175°; C2-N4-C5-C6 42°; C5-C6-O7-H28 -36°; C9-C10-O11-C12 58°; C10-O11-C12-O13 -4°; hydrogen bond N4-H···O23 1.87 Å; hydrogen bond O7-H···O3 1.64 Å, 1.7
- 4: C1-C2-N4-C5 -174°; C2-N4-C5-C6 -42°; C5-C6-O7-H28 36°; C9-C10-O11-C12 -108°; C10-O11-C12-O13 -5°; hydrogen bond N4-H···O23 1.84 Å; hydrogen bond O7-H···O3 1.63 Å, 3.9

**CS[C@@H]1CCC[C@@H](C(F)(F)F)C1**

- 1: C1-S2-C3-C4 -167°; C6-C7-C8-F9 -58°; S2 on C3 axial; C8 on C7 equatorial, 0.0
- 2: C1-S2-C3-C4 -71°; C6-C7-C8-F9 62°; S2 on C3 axial; C8 on C7 equatorial, 1.8
- 3: C1-S2-C3-C4 -166°; C6-C7-C8-F9 -57°; S2 on C3 equatorial; C8 on C7 axial, 7.5
- 4: C1-S2-C3-C4 -73°; C6-C7-C8-F9 -57°; S2 on C3 equatorial; C8 on C7 axial, 8.5
- 5: C1-S2-C3-C4 58°; C6-C7-C8-F9 -175°; S2 on C3 equatorial; C8 on C7 axial, 11.1